## Bond dissociation enthalpy by substituent, computed (isolated molecules, 298.15 K, ±1.9 kJ/mol)

substituent: molecule; product; bond dissociation enthalpy (kJ/mol)
- H: NCC1CCNC1; NCC1[CH]CNC1 + [H]; 405
- isopropyl: CC(C)N1CCC(CN)C1; CC(C)N1C[CH]C(CN)C1 + [H]; 407
- tert-butyl: CC(C)(C)N1CCC(CN)C1; CC(C)(C)N1C[CH]C(CN)C1 + [H]; 407
- ethyl: CCN1CCC(CN)C1; CCN1C[CH]C(CN)C1 + [H]; 409
- vinyl: C=CN1CCC(CN)C1; C=CN1C[CH]C(CN)C1 + [H]; 409
- acetamido: CC(=O)NN1CCC(CN)C1; CC(=O)NN1C[CH]C(CN)C1 + [H]; 409
- hydroxymethyl: NCC1CCN(CO)C1; NCC1[CH]CN(CO)C1 + [H]; 409
- acetoxy: CC(=O)ON1CCC(CN)C1; CC(=O)ON1C[CH]C(CN)C1 + [H]; 410
- cyclopropyl: NCC1CCN(C2CC2)C1; NCC1[CH]CN(C2CC2)C1 + [H]; 410
- methylthio: CSN1CCC(CN)C1; CSN1C[CH]C(CN)C1 + [H]; 410
- trifluoromethyl: NCC1CCN(C(F)(F)F)C1; NCC1[CH]CN(C(F)(F)F)C1 + [H]; 410
- dimethylamino: CN(C)N1CCC(CN)C1; CN(C)N1C[CH]C(CN)C1 + [H]; 410
- aminomethyl: NCC1CCN(CN)C1; NCC1[CH]CN(CN)C1 + [H]; 410
- methyl: CN1CCC(CN)C1; CN1C[CH]C(CN)C1 + [H]; 410
- amino: NCC1CCN(N)C1; NCC1[CH]CN(N)C1 + [H]; 410
- fluoro: NCC1CCN(F)C1; NCC1[CH]CN(F)C1 + [H]; 410
- methoxy: CON1CCC(CN)C1; CON1C[CH]C(CN)C1 + [H]; 410
- mercapto: NCC1CCN(S)C1; NCC1[CH]CN(S)C1 + [H]; 410
- benzyl: NCC1CCN(Cc2ccccc2)C1; NCC1[CH]CN(Cc2ccccc2)C1 + [H]; 410
- hydroxy: NCC1CCN(O)C1; NCC1[CH]CN(O)C1 + [H]; 411
- chloro: NCC1CCN(Cl)C1; NCC1[CH]CN(Cl)C1 + [H]; 411
- ethynyl: C#CN1CCC(CN)C1; C#CN1C[CH]C(CN)C1 + [H]; 412
- bromo: NCC1CCN(Br)C1; NCC1[CH]CN(Br)C1 + [H]; 412
- phenyl: NCC1CCN(c2ccccc2)C1; NCC1[CH]CN(c2ccccc2)C1 + [H]; 412
- cyano: N#CN1CCC(CN)C1; N#CN1C[CH]C(CN)C1 + [H]; 413
- nitro: NCC1CCN([N+](=O)[O-])C1; NCC1[CH]CN([N+](=O)[O-])C1 + [H]; 413
- carbamoyl: NCC1CCN(C(N)=O)C1; NCC1[CH]CN(C(N)=O)C1 + [H]; 413
- methylsulfonyl: CS(=O)(=O)N1CCC(CN)C1; CS(=O)(=O)N1C[CH]C(CN)C1 + [H]; 414
- acetyl: CC(=O)N1CCC(CN)C1; CC(=O)N1C[CH]C(CN)C1 + [H]; 415
- carboxy: NCC1CCN(C(=O)O)C1; NCC1[CH]CN(C(=O)O)C1 + [H]; 415
- formyl: NCC1CCN(C=O)C1; NCC1[CH]CN(C=O)C1 + [H]; 416
- methoxycarbonyl: COC(=O)N1CCC(CN)C1; COC(=O)N1C[CH]C(CN)C1 + [H]; 416